Computed deprotonation enthalpies of CS(=O)CO[N+](=O)[O-] (isolated molecules, 298.15 K, ±0.5 kcal/mol)

ion formed: atom | deprotonation enthalpy (kcal/mol)
[CH2-]S(=O)CO[N+](=O)[O-]: C | 360.7